## Bonds broken and formed, computed (gas phase, 298.15 K, bond dissociation enthalpies in kJ/mol, machine-learned potential, ±2 kJ/mol)

CC(=O)CNS(=O)(=O)COC(C)=O + C → CCC(C)=O + CC(=O)OCS(N)(=O)=O
Broken: C-N in CC(=O)CNS(=O)(=O)COC(C)=O 371, C-H in C 438
Formed: C-C in CCC(C)=O 354, N-H in CC(=O)OCS(N)(=O)=O 453
ΔH = 809 - 807 = 2 kJ/mol